## Conformers of C1CN[C@H]2CNCC[C@H]2C1, calculated (isolated molecules, atoms numbered as in the SMILES, hydrogens last, machine-learned potential, ±0.4 kJ/mol)

conformer	shape	energy above the lowest (kJ/mol)
1	C5 on C4 equatorial; C8 on C9 axial; N3 on C4 axial; C10 on C9 equatorial	0.0
2	C5 on C4 axial; C8 on C9 equatorial; N3 on C4 equatorial; C10 on C9 axial	3.9
3	differs in other angles	19.2
4	differs in other angles	22.0
5	differs in other angles	25.8